Conformers, calculated (isolated molecules, atoms numbered as in the SMILES, hydrogens last, ±0.1 kcal/mol):

CC(C)[C@]12CC[C@@H](CN)[C@H]1[C@H](Sc1ccccc1C=O)C2:

conformer: shape | ΔE (kcal/mol)
1: C1-C2-C4-C5 63°; C6-C7-C8-N9 -175°; C7-C8-N9-H36 -167°; C10-C11-S12-C13 70°; C11-S12-C13-C14 -113° | 0.00
2: C1-C2-C4-C5 64°; C6-C7-C8-N9 180°; C7-C8-N9-H36 -175°; C10-C11-S12-C13 -172°; C11-S12-C13-C14 109° | 1.39
3: C1-C2-C4-C5 -62°; C6-C7-C8-N9 -64°; C7-C8-N9-H36 59°; C10-C11-S12-C13 68°; C11-S12-C13-C14 80° | 1.43
4: C1-C2-C4-C5 -67°; C6-C7-C8-N9 -62°; C7-C8-N9-H36 -173°; C10-C11-S12-C13 -57°; C11-S12-C13-C14 -93° | 1.69
5: C1-C2-C4-C5 -63°; C6-C7-C8-N9 -64°; C7-C8-N9-H36 -175°; C10-C11-S12-C13 -175°; C11-S12-C13-C14 0° | 1.93

CC(C)[C@]12CC[C@H](N(/C=N/O)C[C@H]3CNC[C@H]3NO)[C@H]1CCSC2:

1: C1-C2-C4-C5 -50°; C6-C7-N8-C9 94°; C7-N8-C9-N10 -154°; C9-N10-O11-H38 179°; C7-N8-C12-C13 -136°; C2 on C4 axial; C5 on C4 equatorial; C7 on C20 axial | 0.00
2: C1-C2-C4-C5 74°; C6-C7-N8-C9 98°; C7-N8-C9-N10 -157°; C9-N10-O11-H38 -179°; C7-N8-C12-C13 -130°; C2 on C4 axial; C5 on C4 equatorial; C7 on C20 axial | 0.13
3: C1-C2-C4-C5 74°; C6-C7-N8-C9 -62°; C7-N8-C9-N10 -173°; C9-N10-O11-H38 -174°; C7-N8-C12-C13 -70°; C2 on C4 axial; C5 on C4 equatorial; C7 on C20 axial; hydrogen bond O19-H···N10 1.82 Å | 0.81
4: C1-C2-C4-C5 167°; C6-C7-N8-C9 103°; C7-N8-C9-N10 13°; C9-N10-O11-H38 177°; C7-N8-C12-C13 -142° | 1.69
5: C1-C2-C4-C5 167°; C6-C7-N8-C9 -57°; C7-N8-C9-N10 140°; C9-N10-O11-H38 -180°; C7-N8-C12-C13 148° | 2.76

CC(C)[C@]12CC[C@H](N(/C=N/O)C[C@H]3CNC[C@@H]3NO)[C@H]1CCSC2:

1: C1-C2-C4-C5 51°; C6-C7-N8-C9 -60°; C7-N8-C9-N10 -12°; C9-N10-O11-H38 -180°; C7-N8-C12-C13 134° | 0.00
2: C1-C2-C4-C5 51°; C6-C7-N8-C9 -61°; C7-N8-C9-N10 5°; C9-N10-O11-H38 -178°; C7-N8-C12-C13 -91° | 0.61
3: C1-C2-C4-C5 52°; C6-C7-N8-C9 -63°; C7-N8-C9-N10 178°; C9-N10-O11-H38 -176°; C7-N8-C12-C13 86° | 1.33
4: C1-C2-C4-C5 -73°; C6-C7-N8-C9 -65°; C7-N8-C9-N10 11°; C9-N10-O11-H38 -173°; C7-N8-C12-C13 -92° | 1.91
5: C1-C2-C4-C5 52°; C6-C7-N8-C9 -76°; C7-N8-C9-N10 -148°; C9-N10-O11-H38 180°; C7-N8-C12-C13 -63° | 2.71

CC(C)[C@]12CC[C@H]1C[C@H]1C[C@@H](S(C)(=O)=O)O[C@H]1N2:

1: C1-C2-C4-C5 -72°; C10-C11-S12-C13 167°; hydrogen bond N18-H···O14 2.11 Å | 0.00
2: C1-C2-C4-C5 -69°; C10-C11-S12-C13 170°; hydrogen bond N18-H···O14 2.12 Å | 0.43
3: C1-C2-C4-C5 53°; C10-C11-S12-C13 170°; hydrogen bond N18-H···O14 2.13 Å | 1.99

CC(C)[C@]12CC[C@H]1C[C@@H]1C[C@@H](S(C)(=O)=O)O[C@H]1N2:

1: C1-C2-C4-C5 -64°; C10-C11-S12-C13 172° | 0.00
2: C1-C2-C4-C5 70°; C10-C11-S12-C13 171°; C2 on C4 axial; C5 on C4 axial; C6 on C7 axial; C10 on C9 equatorial; O16 on C17 equatorial | 0.23
3: C1-C2-C4-C5 170°; C10-C11-S12-C13 164° | 1.61
4: C1-C2-C4-C5 -54°; C10-C11-S12-C13 164°; C2 on C4 axial; C5 on C4 axial; C6 on C7 axial; C10 on C9 equatorial; O16 on C17 equatorial | 2.07

CC(C)[C@]12CC[C@H]1C[C@@H]1C[C@@H](S(C)(=O)=O)O[C@@H]1N2:

1: C1-C2-C4-C5 163°; C10-C11-S12-C13 175° | 0.00
2: C1-C2-C4-C5 66°; C10-C11-S12-C13 175°; C2 on C4 axial; C5 on C4 axial; C6 on C7 axial; C10 on C9 equatorial; O16 on C17 axial | 0.09
3: C1-C2-C4-C5 156°; C10-C11-S12-C13 175° | 1.94
4: C1-C2-C4-C5 -73°; C10-C11-S12-C13 171° | 2.59
5: C1-C2-C4-C5 39°; C10-C11-S12-C13 172° | 3.04